Electron affinities of radicals (calculated, gas phase, 298.15 K, ±0.5 kcal/mol)

radical: anion; electron affinity (kcal/mol)
C[Si](C)(C)C1CC[N]C1: C[Si](C)(C)C1CC[N-]C1; 18.6
C[Si](C)(C)C1CCCNC1N[O]: C[Si](C)(C)C1CCCNC1N[O-]; 21.3
C[Si](C)(C)C1CCCNC1[N]O: C[Si](C)(C)C1CCCNC1[N-]O; 21.3
C[Si](C)(C)C1CCNC2[N]C21: C[Si](C)(C)C1CCNC2[N-]C21; 30.4
C[Si](C)(C)C1CCC(Cc2cnccn2)[N]C1: C[Si](C)(C)C1CCC(Cc2cnccn2)[N-]C1; 30.8
C[Si](C)(C)C1CCC[N]C1NO: C[Si](C)(C)C1CCC[N-]C1NO; 36.5
C[Si](C)(C)C1CCC(OC2=C[N]C=C2)CC1: C[Si](C)(C)C1CCC(Oc2cc[n-]c2)CC1; 44.9